**Tautomeric equilibria (calculated, gas phase, 298.15 K, ±1.9 kJ/mol)**

| tautomer A | tautomer B | ΔH (A to B) (kJ/mol) | ΔG (A to B) (kJ/mol) | B at equilibrium (%) |
| --- | --- | --- | --- | --- |
| CC(=O)NC(Br)CCF | C=C(O)NC(Br)CCF | 99.8 | 101.7 | <1 |
| CC(=O)NC(Br)CCF | CC(O)=NC(Br)CCF | 53.9 | 54.1 | <1 |
| NNc1oc(C(F)(F)F)c(NN)c1OCCO | NN=C1OC(C(F)(F)F)=C(NN)C1OCCO | -11.8 | -12.2 | >99 |
| CC(=O)c1ccccc1N(C)C | C=C(O)c1ccccc1N(C)C | 31.3 | 36.0 | <1 |
| COC(=O)COc1cccc(C(=O)OC)c1 | COC(=O)c1cccc(OC=C(O)OC)c1 | 102.7 | 103.2 | <1 |
| Nc1nc(=O)[nH]cc1Br | N=c1[nH]c(O)ncc1Br | 64.7 | 68.3 | <1 |
| Nc1nc(=O)[nH]cc1Br | N=c1[nH]c(=O)[nH]cc1Br | 5.9 | 8.7 | 3 |
| Nc1nc(=O)[nH]cc1Br | N=c1nc(O)[nH]cc1Br | 70.9 | 73.5 | <1 |
| Nc1nc(=O)[nH]cc1Br | Nc1nc(O)ncc1Br | -8.8 | -6.1 | 92 |
| NC(=O)CNC(=O)CON=O | N=C(O)CNC(O)=CON=O | 154.5 | 153.4 | <1 |
| NC(=O)CNC(=O)CON=O | NC(=O)CNC(O)=CON=O | 102.8 | 102.0 | <1 |
| NC(=O)CNC(=O)CON=O | NC(=O)CN=C(O)CON=O | 56.8 | 58.5 | <1 |
| NC(=O)CNC(=O)CON=O | NC(O)=CNC(=O)CON=O | 81.6 | 84.0 | <1 |
| CS(=O)(=O)CC(=O)C=Cc1ccc(Cl)cc1 | CS(=O)(=O)C=C(O)C=Cc1ccc(Cl)cc1 | 10.1 | 11.6 | <1 |
| C#Cc1ccc(N)nn1 | C#Cc1ccc(=N)[nH]n1 | 30.5 | 30.5 | <1 |
| CC(=O)C=C(O)C(C)(C)C | C=C(O)CC(=O)C(C)(C)C | 56.2 | 56.6 | <1 |
| CC(=O)C=C(O)C(C)(C)C | CC(=O)CC(=O)C(C)(C)C | 14.9 | 12.3 | <1 |
| CC(=O)C=C(O)C(C)(C)C | C=C(O)C=C(O)C(C)(C)C | 78.8 | 80.5 | <1 |
| CC(=O)C=C(O)C(C)(C)C | CC(O)=CC(=O)C(C)(C)C | -0.5 | 0.5 | 45 |
| O=[N+]([O-])Cc1nnc(B(O)O)[nH]1 | [O-][N+](O)=C=C1NN=C(B(O)O)N1 | 166.3 | 169.1 | <1 |
| O=[N+]([O-])Cc1nnc(B(O)O)[nH]1 | O=[N+]([O-])Cc1nc(B(O)O)n[nH]1 | -3.9 | -3.3 | 79 |
| O=[N+]([O-])Cc1nnc(B(O)O)[nH]1 | [O-][N+](O)=Cc1nnc(B(O)O)[nH]1 | 36.4 | 37.1 | <1 |
| O=[N+]([O-])Cc1nnc(B(O)O)[nH]1 | O=[N+]([O-])Cc1n[nH]c(B(O)O)n1 | -18.7 | -19.3 | >99 |
| CC(=O)COC(C)=S | C=C(S)OCC(C)=O | 61.4 | 61.8 | <1 |
| CC(=O)COC(C)=S | C=C(O)COC(C)=S | 44.9 | 48.0 | <1 |
| CC(=O)COC(C)=S | CC(=S)OC=C(C)O | 38.1 | 38.7 | <1 |
| CC(=O)COC(C)=S | C=C(O)COC(=C)S | 109.3 | 111.1 | <1 |
| CC(C)c1ccc2c([N+](=O)[O-])c[nH]c2c1 | CC(C)c1ccc2c(c1)N=CC2[N+](=O)[O-] | 62.7 | 61.6 | <1 |
| CC(C)c1ccc2c([N+](=O)[O-])c[nH]c2c1 | CC(C)c1ccc2c(c1)N=CC2=[N+]([O-])O | 67.5 | 66.9 | <1 |